# Computed acidities of O=C(CF)n1cnnn1 (isolated molecules, 298.15 K, from a machine-learned potential, ±2 kJ/mol)

{"ion_formed": "O=C([CH-]F)n1cnnn1", "atom": "C", "deprotonation_enthalpy_kj_per_mol": 1413}